**Calculated tautomeric equilibria (isolated molecules, 298.15 K, ±1.7 kJ/mol)**

{"tautomer_a": "C=C(O)n1ccc(O)c1", "tautomer_b": "CC(=O)n1ccc(O)c1", "delta_h_a_to_b_kj_per_mol": -90.8, "delta_g_a_to_b_kj_per_mol": -89.9, "b_at_equilibrium": ">99"}
{"tautomer_a": "CC(=O)N1C=CC(=O)C1", "tautomer_b": "CC(=O)n1ccc(O)c1", "delta_h_a_to_b_kj_per_mol": 14.6, "delta_g_a_to_b_kj_per_mol": 15.2, "b_at_equilibrium": "<1"}
{"tautomer_a": "C=C(O)N1C=CC(=O)C1", "tautomer_b": "CC(=O)n1ccc(O)c1", "delta_h_a_to_b_kj_per_mol": -73.7, "delta_g_a_to_b_kj_per_mol": -72.9, "b_at_equilibrium": ">99"}
{"tautomer_a": "COCC(=O)C(O)CO", "tautomer_b": "COCC(O)C(=O)CO", "delta_h_a_to_b_kj_per_mol": -1.3, "delta_g_a_to_b_kj_per_mol": -1.0, "b_at_equilibrium": 60}
{"tautomer_a": "COCC(O)C(O)C=O", "tautomer_b": "COCC(O)C(=O)CO", "delta_h_a_to_b_kj_per_mol": -8.1, "delta_g_a_to_b_kj_per_mol": -8.8, "b_at_equilibrium": 97}
{"tautomer_a": "COC=C(O)C(O)CO", "tautomer_b": "COCC(O)C(=O)CO", "delta_h_a_to_b_kj_per_mol": -41.3, "delta_g_a_to_b_kj_per_mol": -39.6, "b_at_equilibrium": ">99"}
{"tautomer_a": "COCC(O)C(O)=CO", "tautomer_b": "COCC(O)C(=O)CO", "delta_h_a_to_b_kj_per_mol": -41.1, "delta_g_a_to_b_kj_per_mol": -38.9, "b_at_equilibrium": ">99"}
{"tautomer_a": "CC(C)(C=CO)C(N)=O", "tautomer_b": "CC(C)(CC=O)C(N)=O", "delta_h_a_to_b_kj_per_mol": -38.7, "delta_g_a_to_b_kj_per_mol": -38.6, "b_at_equilibrium": ">99"}
{"tautomer_a": "CC(C)(CC=O)C(=N)O", "tautomer_b": "CC(C)(CC=O)C(N)=O", "delta_h_a_to_b_kj_per_mol": -54.7, "delta_g_a_to_b_kj_per_mol": -57.1, "b_at_equilibrium": ">99"}
{"tautomer_a": "CC(C)(C=CO)C(=N)O", "tautomer_b": "CC(C)(CC=O)C(N)=O", "delta_h_a_to_b_kj_per_mol": -87.2, "delta_g_a_to_b_kj_per_mol": -91.0, "b_at_equilibrium": ">99"}
{"tautomer_a": "C=C(O)OCC=CCl", "tautomer_b": "CC(=O)OCC=CCl", "delta_h_a_to_b_kj_per_mol": -109.1, "delta_g_a_to_b_kj_per_mol": -111.3, "b_at_equilibrium": ">99"}